Computed isomers of C8H9NO3 (gas phase, 298.15 K, from a machine-learned potential, ±0.9 kJ/mol):

| isomer | ΔH relative to the lowest isomer listed (kJ/mol) |
| --- | --- |
| C#CC[C@H]1C(=O)NC(=O)[C@@H]1OC | 0.0 |
| C#CC[C@H]1C(=O)NC(=O)[C@H]1OC | 4.6 |